Vibrations, calculated (isolated molecules, harmonic):

CC(C)BCCC(=O)O, C6H13BO2

Harmonic vibrations (cm^-1): 21, 26, 62, 113, 157, 226, 238, 268, 274, 316, 371, 414, 485, 548, 576, 616, 683, 822, 826, 881, 901, 932, 951, 987, 1015, 1018, 1088, 1089, 1135, 1170, 1186, 1204, 1245, 1310, 1338, 1342, 1378, 1386, 1399, 1419, 1440, 1471, 1493, 1500, 1512, 1516, 1822, 2566, 2991, 3008, 3022, 3024, 3047, 3061, 3093, 3095, 3101, 3112, 3114, 3772
Zero-point energy: 5.095 eV
Entropy at 298.15 K (vibrations below 60 cm^-1 counted as 60): 433.6 J/(mol K)
Rotational constants (GHz): 3.362, 0.782, 0.685

CC(C)BCc1ccco1, C8H13BO

Harmonic vibrations (cm^-1): 35, 57, 74, 79, 192, 218, 231, 258, 295, 305, 370, 515, 588, 610, 633, 704, 740, 806, 830, 872, 878, 898, 900, 925, 939, 957, 988, 1026, 1067, 1096, 1111, 1147, 1159, 1178, 1206, 1226, 1275, 1299, 1317, 1375, 1396, 1412, 1417, 1421, 1495, 1502, 1512, 1520, 1555, 1643, 2574, 3012, 3022, 3023, 3032, 3051, 3092, 3094, 3103, 3116, 3255, 3266, 3292
Zero-point energy: 5.281 eV
Entropy at 298.15 K (vibrations below 60 cm^-1 counted as 60): 433.7 J/(mol K)
Rotational constants (GHz): 2.393, 0.797, 0.742